**Reaction thermochemistry (calculated, gas phase, 298.15 K, ±0.03 eV)**

| reaction | reaction enthalpy (eV) | Gibbs energy of reaction (eV) |
| --- | --- | --- |
| CC#CC1C=CC(c2ccc(OC)cc2)C=C1 + hydrogen bromide (Br) -> CC#CC1C=CC(c2ccc(OC)cc2)C(Br)C1 | -0.764 | -0.270 |
| CC#CC1C=CCC=C1 + hydrogen bromide (Br) -> CC#CC1C=CCCC1Br | -0.727 | -0.244 |